A distorted molecule: calculated positions (Å) and forces (kcal/mol/Å, ±0.2); atoms in the order of the SMILES, hydrogens last

C/C(=C\CN)CC#N:

Energy above the relaxed shape: 101.3 kcal/mol

| atom | x (Å) | y (Å) | z (Å) | Fx (kcal/mol/Å) | Fy (kcal/mol/Å) | Fz (kcal/mol/Å) |
| --- | --- | --- | --- | --- | --- | --- |
| C1 | -0.952 | 0.286 | -1.619 | -67.6 | 4.9 | -164.7 |
| C2 | -0.998 | 0.330 | -0.315 | 360.0 | -43.3 | 205.8 |
| C3 | 0.581 | 0.142 | 0.384 | -109.0 | 14.4 | -55.5 |
| C4 | 1.876 | -0.082 | -0.341 | -11.7 | 0.8 | 0.0 |
| N5 | 2.517 | -1.362 | -0.034 | 2.6 | -1.6 | -0.3 |
| C6 | -1.867 | 0.481 | 0.703 | -129.3 | 18.8 | 37.4 |
| C7 | -1.615 | 0.476 | 2.140 | 20.8 | -3.3 | -10.0 |
| N8 | -1.401 | 0.470 | 3.277 | -4.4 | 0.6 | -1.5 |
| H9 | -0.077 | 0.117 | -2.237 | 8.0 | -0.8 | 17.8 |
| H10 | -1.685 | -0.490 | -1.847 | -8.8 | -3.1 | -27.5 |
| H11 | -1.396 | 1.239 | -1.913 | -6.9 | 3.3 | -25.9 |
| H12 | 0.664 | 0.159 | 1.467 | -8.2 | 0.7 | -0.8 |
| H13 | 2.578 | 0.707 | -0.071 | 0.7 | 0.9 | -0.1 |
| H14 | 1.743 | -0.023 | -1.419 | 0.5 | 0.2 | -2.2 |
| H15 | 2.744 | -1.410 | 0.951 | -0.7 | 0.3 | -0.5 |
| H16 | 1.870 | -2.119 | -0.213 | -0.8 | 0.1 | 0.4 |
| H17 | -2.349 | 1.426 | 0.445 | -22.0 | 6.8 | 13.6 |
| H18 | -2.596 | -0.303 | 0.482 | -23.4 | 0.4 | 13.9 |